## Effects of one substituent (calculated, gas phase, 298.15 K, ±2 kJ/mol)

### Bond dissociation enthalpy

substituent: molecule, product, bond dissociation enthalpy (kJ/mol)
aminomethyl: NCCC(N)CC1CC1, NCCC(N)[CH]C1CC1 + [H], 404
bromo: NC(CBr)CC1CC1, NC([CH]C1CC1)CBr + [H], 404
fluoro: NC(CF)CC1CC1, NC([CH]C1CC1)CF + [H], 405
benzyl: NC(CCc1ccccc1)CC1CC1, NC([CH]C1CC1)CCc1ccccc1 + [H], 406
chloro: NC(CCl)CC1CC1, NC([CH]C1CC1)CCl + [H], 406
acetamido: CC(=O)NCC(N)CC1CC1, CC(=O)NCC(N)[CH]C1CC1 + [H], 406
hydroxy: NC(CO)CC1CC1, NC([CH]C1CC1)CO + [H], 406
methyl: CCC(N)CC1CC1, CCC(N)[CH]C1CC1 + [H], 407
methylsulfonyl: CS(=O)(=O)CC(N)CC1CC1, CS(=O)(=O)CC(N)[CH]C1CC1 + [H], 407
methylthio: CSCC(N)CC1CC1, CSCC(N)[CH]C1CC1 + [H], 407
mercapto: NC(CS)CC1CC1, NC([CH]C1CC1)CS + [H], 407
cyano: N#CCC(N)CC1CC1, N#CCC(N)[CH]C1CC1 + [H], 408
dimethylamino: CN(C)CC(N)CC1CC1, CN(C)CC(N)[CH]C1CC1 + [H], 409
ethyl: CCCC(N)CC1CC1, CCCC(N)[CH]C1CC1 + [H], 409
vinyl: C=CCC(N)CC1CC1, C=CCC(N)[CH]C1CC1 + [H], 409
ethynyl: C#CCC(N)CC1CC1, C#CCC(N)[CH]C1CC1 + [H], 409
methoxy: COCC(N)CC1CC1, COCC(N)[CH]C1CC1 + [H], 409
tert-butyl: CC(C)(C)CC(N)CC1CC1, CC(C)(C)CC(N)[CH]C1CC1 + [H], 410
carboxy: NC(CC(=O)O)CC1CC1, NC([CH]C1CC1)CC(=O)O + [H], 410
acetoxy: CC(=O)OCC(N)CC1CC1, CC(=O)OCC(N)[CH]C1CC1 + [H], 410
hydroxymethyl: NC(CCO)CC1CC1, NC([CH]C1CC1)CCO + [H], 410
nitro: NC(CC1CC1)C[N+](=O)[O-], NC([CH]C1CC1)C[N+](=O)[O-] + [H], 410
H: CC(N)CC1CC1, CC(N)[CH]C1CC1 + [H], 411
acetyl: CC(=O)CC(N)CC1CC1, CC(=O)CC(N)[CH]C1CC1 + [H], 411
carbamoyl: NC(=O)CC(N)CC1CC1, NC(=O)CC(N)[CH]C1CC1 + [H], 411
amino: NCC(N)CC1CC1, NCC(N)[CH]C1CC1 + [H], 411
phenyl: NC(Cc1ccccc1)CC1CC1, NC([CH]C1CC1)Cc1ccccc1 + [H], 412
formyl: NC(CC=O)CC1CC1, NC([CH]C1CC1)CC=O + [H], 412
isopropyl: CC(C)CC(N)CC1CC1, CC(C)CC(N)[CH]C1CC1 + [H], 412
trifluoromethyl: NC(CC1CC1)CC(F)(F)F, NC([CH]C1CC1)CC(F)(F)F + [H], 412
methoxycarbonyl: COC(=O)CC(N)CC1CC1, COC(=O)CC(N)[CH]C1CC1 + [H], 412
cyclopropyl: NC(CC1CC1)CC1CC1, NC([CH]C1CC1)CC1CC1 + [H], 413

carbamoyl: NC(=O)N1CCC(Cl)CC1=O, NC(=O)N1CC[C](Cl)CC1=O + [H], 400
acetyl: CC(=O)N1CCC(Cl)CC1=O, CC(=O)N1CC[C](Cl)CC1=O + [H], 401
phenyl: O=C1CC(Cl)CCN1c1ccccc1, O=C1C[C](Cl)CCN1c1ccccc1 + [H], 404
isopropyl: CC(C)N1CCC(Cl)CC1=O, CC(C)N1CC[C](Cl)CC1=O + [H], 404
carboxy: O=C(O)N1CCC(Cl)CC1=O, O=C(O)N1CC[C](Cl)CC1=O + [H], 404
H: O=C1CC(Cl)CCN1, O=C1C[C](Cl)CCN1 + [H], 404
cyclopropyl: O=C1CC(Cl)CCN1C1CC1, O=C1C[C](Cl)CCN1C1CC1 + [H], 404
hydroxymethyl: O=C1CC(Cl)CCN1CO, O=C1C[C](Cl)CCN1CO + [H], 404
methoxycarbonyl: COC(=O)N1CCC(Cl)CC1=O, COC(=O)N1CC[C](Cl)CC1=O + [H], 404
tert-butyl: CC(C)(C)N1CCC(Cl)CC1=O, CC(C)(C)N1CC[C](Cl)CC1=O + [H], 404
methoxy: CON1CCC(Cl)CC1=O, CON1CC[C](Cl)CC1=O + [H], 404
amino: NN1CCC(Cl)CC1=O, NN1CC[C](Cl)CC1=O + [H], 405
methyl: CN1CCC(Cl)CC1=O, CN1CC[C](Cl)CC1=O + [H], 405
mercapto: O=C1CC(Cl)CCN1S, O=C1C[C](Cl)CCN1S + [H], 405
benzyl: O=C1CC(Cl)CCN1Cc1ccccc1, O=C1C[C](Cl)CCN1Cc1ccccc1 + [H], 405
methylsulfonyl: CS(=O)(=O)N1CCC(Cl)CC1=O, CS(=O)(=O)N1CC[C](Cl)CC1=O + [H], 405
ethynyl: C#CN1CCC(Cl)CC1=O, C#CN1CC[C](Cl)CC1=O + [H], 405
formyl: O=CN1CCC(Cl)CC1=O, O=CN1CC[C](Cl)CC1=O + [H], 405
ethyl: CCN1CCC(Cl)CC1=O, CCN1CC[C](Cl)CC1=O + [H], 405
fluoro: O=C1CC(Cl)CCN1F, O=C1C[C](Cl)CCN1F + [H], 405
hydroxy: O=C1CC(Cl)CCN1O, O=C1C[C](Cl)CCN1O + [H], 405
bromo: O=C1CC(Cl)CCN1Br, O=C1C[C](Cl)CCN1Br + [H], 406
aminomethyl: NCN1CCC(Cl)CC1=O, NCN1CC[C](Cl)CC1=O + [H], 406
chloro: O=C1CC(Cl)CCN1Cl, O=C1C[C](Cl)CCN1Cl + [H], 406
acetoxy: CC(=O)ON1CCC(Cl)CC1=O, CC(=O)ON1CC[C](Cl)CC1=O + [H], 406
vinyl: C=CN1CCC(Cl)CC1=O, C=CN1CC[C](Cl)CC1=O + [H], 406
trifluoromethyl: O=C1CC(Cl)CCN1C(F)(F)F, O=C1C[C](Cl)CCN1C(F)(F)F + [H], 406
cyano: N#CN1CCC(Cl)CC1=O, N#CN1CC[C](Cl)CC1=O + [H], 406
nitro: O=C1CC(Cl)CCN1[N+](=O)[O-], O=C1C[C](Cl)CCN1[N+](=O)[O-] + [H], 406
methylthio: CSN1CCC(Cl)CC1=O, CSN1CC[C](Cl)CC1=O + [H], 406
dimethylamino: CN(C)N1CCC(Cl)CC1=O, CN(C)N1CC[C](Cl)CC1=O + [H], 406
acetamido: CC(=O)NN1CCC(Cl)CC1=O, CC(=O)NN1CC[C](Cl)CC1=O + [H], 406

### Proton affinity

substituent: molecule, product, proton affinity (kJ/mol)
cyano: N#Cc1cccc(S)n1, N#Cc1cccc(S)[nH+]1, 867
nitro: O=[N+]([O-])c1cccc(S)n1, O=[N+]([O-])c1cccc(S)[nH+]1, 869
fluoro: Fc1cccc(S)n1, Fc1cccc(S)[nH+]1, 877
trifluoromethyl: FC(F)(F)c1cccc(S)n1, FC(F)(F)c1cccc(S)[nH+]1, 879
methylsulfonyl: CS(=O)(=O)c1cccc(S)n1, CS(=O)(=O)c1cccc(S)[nH+]1, 894
chloro: Sc1cccc(Cl)n1, Sc1cccc(Cl)[nH+]1, 894
bromo: Sc1cccc(Br)n1, Sc1cccc(Br)[nH+]1, 898
hydroxy: Oc1cccc(S)n1, Oc1cccc(S)[nH+]1, 904
formyl: O=Cc1cccc(S)n1, O=Cc1cccc(S)[nH+]1, 907
mercapto: Sc1cccc(S)n1, Sc1cccc(S)[nH+]1, 910
carboxy: O=C(O)c1cccc(S)n1, O=C(O)c1cccc(S)[nH+]1, 910
carbamoyl: NC(=O)c1cccc(S)n1, NC(=O)c1cccc(S)[nH+]1, 916
H: Sc1ccccn1, Sc1cccc[nH+]1, 920
ethynyl: C#Cc1cccc(S)n1, C#Cc1cccc(S)[nH+]1, 922
acetyl: CC(=O)c1cccc(S)n1, CC(=O)c1cccc(S)[nH+]1, 924
methoxy: COc1cccc(S)n1, COc1cccc(S)[nH+]1, 924
methylthio: CSc1cccc(S)n1, CSc1cccc(S)[nH+]1, 926
acetoxy: CC(=O)Oc1cccc(S)n1, CC(=O)Oc1cccc(S)[nH+]1, 930
vinyl: C=Cc1cccc(S)n1, C=Cc1cccc(S)[nH+]1, 930
amino: Nc1cccc(S)n1, Nc1cccc(S)[nH+]1, 934
methoxycarbonyl: COC(=O)c1cccc(S)n1, COC(=O)c1cccc(S)[nH+]1, 935
cyclopropyl: Sc1cccc(C2CC2)n1, Sc1cccc(C2CC2)[nH+]1, 936
ethyl: CCc1cccc(S)n1, CCc1cccc(S)[nH+]1, 940
isopropyl: CC(C)c1cccc(S)n1, CC(C)c1cccc(S)[nH+]1, 942
hydroxymethyl: OCc1cccc(S)n1, OCc1cccc(S)[nH+]1, 943
phenyl: Sc1cccc(-c2ccccc2)n1, Sc1cccc(-c2ccccc2)[nH+]1, 945
tert-butyl: CC(C)(C)c1cccc(S)n1, CC(C)(C)c1cccc(S)[nH+]1, 947
benzyl: Sc1cccc(Cc2ccccc2)n1, Sc1cccc(Cc2ccccc2)[nH+]1, 958
dimethylamino: CN(C)c1cccc(S)n1, CN(C)c1cccc(S)[nH+]1, 959
aminomethyl: NCc1cccc(S)n1, NCc1cccc(S)[nH+]1, 970